Reaction enthalpies from bond strengths, computed (isolated molecules, 298.15 K, bond dissociation enthalpies in kcal/mol, machine-learned potential, ±0.6 kcal/mol):

C[Si](C)(C)c1ccc(-c2ccccc2)cc1 + ammonia (N) → aniline (Nc1ccccc1) + trimethylsilylbenzene (C[Si](C)(C)c1ccccc1); broken C-C in C[Si](C)(C)c1ccc(-c2ccccc2)cc1 117.9, N-H in ammonia (N) 107.2; formed C-N in aniline (Nc1ccccc1) 103.9, C-H in trimethylsilylbenzene (C[Si](C)(C)c1ccccc1) 112.4; ΔH 225.1 - 216.3 = 8.8 kcal/mol